**Computed geometry of OCC[C@@H]1CCC[C@@H]1F, C7H13FO (isolated molecules, Å, at the energy minimum)**

Rotational constants (GHz): 2.752, 1.038, 0.964

22
OCC[C@@H]1CCC[C@@H]1F C7H13FO
H -0.4678 -1.3876 1.5439
O -1.8612 1.6216 1.6254
H -1.9426 2.3008 2.2958
C 1.0496 0.4618 0.0211
H 0.5079 -0.2989 -3.0842
C -1.0333 -0.5531 1.1254
H -1.0862 -1.4242 -1.7189
F 1.7998 -0.4608 0.7679
H -2.0321 -0.9224 0.8840
H 1.3312 1.4782 -1.8285
H 1.1035 1.4083 0.5566
C 1.6067 0.5199 -1.3877
H 0.1833 -2.0865 -0.6980
H 1.6523 -1.4275 -2.3915
C -0.1606 -1.1810 -1.1995
H -1.6755 0.1263 3.0554
C 0.9345 -0.6482 -2.1456
H -0.9452 0.7331 -0.5856
H -0.1513 0.8370 2.5060
C -0.3583 -0.0810 -0.1518
C -1.1479 0.5216 2.1838
H 2.6930 0.4626 -1.3740